Conformers of CCc1cc(NC(C)=O)oc1C(C)=O (calculated, isolated molecules, atoms numbered as in the SMILES, hydrogens last, ±0.4 kJ/mol)

conformer: shape | relative energy (kJ/mol)
1: C1-C2-C3-C4 98°; C4-C5-N6-C7 -1°; C5-N6-C7-C8 -178°; O10-C11-C12-C13 3° | 0.00
2: C1-C2-C3-C4 -84°; C4-C5-N6-C7 0°; C5-N6-C7-C8 -178°; O10-C11-C12-C13 -180° | 8.55
3: C1-C2-C3-C4 -96°; C4-C5-N6-C7 1°; C5-N6-C7-C8 1°; O10-C11-C12-C13 -2° | 9.94
4: C1-C2-C3-C4 97°; C4-C5-N6-C7 -119°; C5-N6-C7-C8 2°; O10-C11-C12-C13 2° | 9.96